Conformers (computed, gas phase, atoms numbered as in the SMILES, hydrogens last, ±0.004 eV)

**C=CC[C@H]1NC(=O)[C@@H]1C=C**

conformer: shape | ΔE (eV)
- 1: C1-C2-C3-C4 -112°; C2-C3-C4-N5 68°; C6-C8-C9-C10 129° | 0.000
- 2: C1-C2-C3-C4 5°; C2-C3-C4-N5 70°; C6-C8-C9-C10 128° | 0.029
- 3: C1-C2-C3-C4 -118°; C2-C3-C4-N5 -172°; C6-C8-C9-C10 127° | 0.031
- 4: C1-C2-C3-C4 -119°; C2-C3-C4-N5 -53°; C6-C8-C9-C10 130° | 0.041

**C=CC[C@H]1NC(=O)[C@H]1N**

- 1: C1-C2-C3-C4 -111°; C2-C3-C4-N5 69°; C6-C8-N9-H18 -87° | 0.000
- 2: C1-C2-C3-C4 -116°; C2-C3-C4-N5 -178°; C6-C8-N9-H18 -88° | 0.030
- 3: C1-C2-C3-C4 117°; C2-C3-C4-N5 179°; C6-C8-N9-H18 -168° | 0.041
- 4: C1-C2-C3-C4 -125°; C2-C3-C4-N5 -41°; C6-C8-N9-H18 -84° | 0.043